**Acidities (computed, isolated molecules, 298.15 K, ±0.5 kcal/mol)**

CSc1cc(O)[nH]n1:

| ion formed | atom | deprotonation enthalpy (kcal/mol) |
| --- | --- | --- |
| CSc1cc([O-])[nH]n1 | O | 335.7 |
| CSc1cc(O)[n-]n1 | N | 343.7 |

CSc1cc(S(C)=O)[nH]n1:

| ion formed | atom | deprotonation enthalpy (kcal/mol) |
| --- | --- | --- |
| CSc1cc(S(C)=O)[n-]n1 | N | 335.6 |
| [CH2-]S(=O)c1cc(SC)n[nH]1 | C | 359.9 |

CSc1cc(SC)[nH]n1:

| ion formed | atom | deprotonation enthalpy (kcal/mol) |
| --- | --- | --- |
| CSc1cc(SC)[n-]n1 | N | 343.3 |

CSc1cc([N+](=O)[O-])[nH]n1:

| ion formed | atom | deprotonation enthalpy (kcal/mol) |
| --- | --- | --- |
| CSc1cc([N+](=O)[O-])[n-]n1 | N | 328.1 |

CSc1cc[nH]n1:

| ion formed | atom | deprotonation enthalpy (kcal/mol) |
| --- | --- | --- |
| CSc1cc[n-]n1 | N | 349.2 |

CSc1ccn[nH]1:

| ion formed | atom | deprotonation enthalpy (kcal/mol) |
| --- | --- | --- |
| CSc1ccn[n-]1 | N | 349.0 |